## Heats of reaction, calculated (isolated molecules, 298.15 K, from a machine-learned potential, ±0.8 kcal/mol)

reaction: type | heat of reaction (kcal/mol) | Gibbs energy of reaction (kcal/mol)
C=CC(OC(C)=O)OC(=O)CC(N)=O + Cl (hydrogen chloride) = CC(=O)OC(OC(=O)CC(N)=O)C(C)Cl: addition of hydrogen chloride to the C=C bond | -17.7 | -6.3
C#CC(C)CCC + C (methane) = C#CC (propyne) + CCCCC (pentane): exchange of groups with methane | 3.6 | 2.7
Nc1cccc(Cc2ccccc2)c1 + O[N+](=O)[O-] (nitric acid) = Nc1cc(Cc2ccccc2)cc([N+](=O)[O-])c1 + O (water): nitration of the aromatic ring with nitric acid | -31.6 | -29.9
Cc1ccnc(N(CO)Cc2ncns2)c1 + ClCl (chlorine) = OCN(Cc1ncns1)c1cc(CCl)ccn1 + Cl (hydrogen chloride): chlorination of a saturated carbon | -24.9 | -23.9
O=[N+]([O-])C(Br)CO + 3 [H][H] (hydrogen) = NC(Br)CO + 2 O (water): reduction of the nitro group with hydrogen | -116.5 | -113.3